## Isomers, calculated (gas phase, 298.15 K, from a machine-learned potential, ±0.3 kcal/mol)

### C9H14N4O3

isomer: ΔH relative to the lowest isomer listed (kcal/mol)
CC(=O)N[C@]1(C#N)CCCC[C@]1(N)[N+](=O)[O-]: 0.0
CC(=O)N[C@]1(C#N)CCCC[C@@]1(N)[N+](=O)[O-]: 1.4

### C7H15NO

CC[C@H]1OCCC[C@@H]1N: 0.0
CC[C@H]1OCCC[C@H]1N: 0.6

### C13H11N9OS

CSc1ccc(/N=C/c2cc(CC(=O)c3nnn[nH]3)cnn2)nn1: 0.0
CSc1ccc(/N=C\c2cc(CC(=O)c3nnn[nH]3)cnn2)nn1: 0.3

### C11H14O

CC/C=C/c1ccc(OC)cc1: 0.0
CC/C=C\c1ccc(OC)cc1: 2.0

### C11H12F2O

FC(F)[C@H]1CC[C@@H]1Oc1ccccc1: 0.0
FC(F)[C@H]1CC[C@H]1Oc1ccccc1: 1.7

### C10H17BrN2O3

COC(=O)[C@H]1C[C@@](Br)(OCN)C[C@H]2N[C@]21C: 0.0
COC(=O)[C@H]1C[C@](Br)(OCN)C[C@H]2N[C@]21C: 0.4
COC(=O)[C@H]1C[C@](Br)(OCN)C[C@@H]2N[C@@]21C: 5.1
COC(=O)[C@H]1C[C@](Br)(OCN)C[C@H]2N[C@@]21C: 40.5

### C11H8N2O3

N#Cc1ccc(/C=N/C(=O)CC(=O)O)cc1: 0.0
N#Cc1ccc(/C=N\C(=O)CC(=O)O)cc1: 4.2

### C13H13NO4

C=C(C)C(=O)/C=C\[C@H](O)c1ccc([N+](=O)[O-])cc1: 0.0
C=C(C)C(=O)/C=C/[C@H](O)c1ccc([N+](=O)[O-])cc1: 1.1